# Computed reaction enthalpies from bond strengths (gas phase, 298.15 K, bond dissociation enthalpies in kcal/mol, machine-learned potential, ±0.6 kcal/mol)

COCC(O)(O)Cc1ccccc1 + C → Cc1ccccc1 + COCC(C)(O)O; broken C-C in COCC(O)(O)Cc1ccccc1 105.1, C-H in C 104.7; formed C-C in Cc1ccccc1 103.0, C-H in COCC(C)(O)O 103.7; ΔH 209.8 - 206.7 = 3.1 kcal/mol

C=Cc1cc(C)cc(C(=O)OC)c1 + [H][H] → C=Cc1cc(C)cc(C=O)c1 + CO; broken C-O in C=Cc1cc(C)cc(C(=O)OC)c1 100.4, H-H in [H][H] 104.1; formed C-H in C=Cc1cc(C)cc(C=O)c1 90.9, O-H in CO 104.7; ΔH 204.5 - 195.6 = 8.9 kcal/mol

CSCN=CCC(C)=O + [H][H] → CN=CCC(C)=O + CS; broken C-S in CSCN=CCC(C)=O 61.2, H-H in [H][H] 104.1; formed C-H in CN=CCC(C)=O 88.6, S-H in CS 86.1; ΔH 165.3 - 174.7 = -9.4 kcal/mol

C=CC(S)c1nnc(C(=O)C2CCOC2)o1 + Cl → C=CC(S)(Cl)c1nnc(C(=O)C2CCOC2)o1 + [H][H]; broken C-H in C=CC(S)c1nnc(C(=O)C2CCOC2)o1 73.6, Cl-H in Cl 103.0; formed C-Cl in C=CC(S)(Cl)c1nnc(C(=O)C2CCOC2)o1 52.5, H-H in [H][H] 104.1; ΔH 176.6 - 156.6 = 20.0 kcal/mol